Conformers (calculated, gas phase, atoms numbered as in the SMILES, hydrogens last, machine-learned potential, ±0.1 kcal/mol)

CC/C=C/C=C\C=C/SC

conformer	shape	ΔE (kcal/mol)
1	C1-C2-C3-C4 119°; C3-C4-C5-C6 179°; C5-C6-C7-C8 175°; C7-C8-S9-C10 158°	0.00
2	C1-C2-C3-C4 -118°; C3-C4-C5-C6 -180°; C5-C6-C7-C8 -180°; C7-C8-S9-C10 180°	0.05
3	C1-C2-C3-C4 -2°; C3-C4-C5-C6 179°; C5-C6-C7-C8 175°; C7-C8-S9-C10 159°	0.09
4	C1-C2-C3-C4 -116°; C3-C4-C5-C6 -38°; C5-C6-C7-C8 169°; C7-C8-S9-C10 162°	2.83

CC/C=C/C=C\C=C\SC

conformer	shape	ΔE (kcal/mol)
1	C1-C2-C3-C4 -119°; C3-C4-C5-C6 -180°; C5-C6-C7-C8 -179°; C7-C8-S9-C10 151°	0.00
2	C1-C2-C3-C4 118°; C3-C4-C5-C6 180°; C5-C6-C7-C8 180°; C7-C8-S9-C10 -180°	0.20
3	C1-C2-C3-C4 0°; C3-C4-C5-C6 180°; C5-C6-C7-C8 -180°; C7-C8-S9-C10 -180°	0.29
4	C1-C2-C3-C4 -120°; C3-C4-C5-C6 40°; C5-C6-C7-C8 -176°; C7-C8-S9-C10 -154°	3.13
5	C1-C2-C3-C4 -118°; C3-C4-C5-C6 -41°; C5-C6-C7-C8 174°; C7-C8-S9-C10 -174°	3.23

N#CC[C@](N)(O)C1CCC1

conformer	shape	ΔE (kcal/mol)
1	C2-C3-C4-N5 63°; C3-C4-N5-H13 -61°; C3-C4-O6-H15 64°; C3-C4-C7-C8 174°	0.00
2	C2-C3-C4-N5 -61°; C3-C4-N5-H13 74°; C3-C4-O6-H15 165°; C3-C4-C7-C8 167°	0.49
3	C2-C3-C4-N5 64°; C3-C4-N5-H13 -180°; C3-C4-O6-H15 63°; C3-C4-C7-C8 71°	1.14
4	C2-C3-C4-N5 49°; C3-C4-N5-H13 76°; C3-C4-O6-H15 156°; C3-C4-C7-C8 168°	1.23
5	C2-C3-C4-N5 -59°; C3-C4-N5-H13 66°; C3-C4-O6-H15 174°; C3-C4-C7-C8 175°	1.58

Cc1ccc(/C=C/C=C/[SiH3])cc1

conformer	shape	ΔE (kcal/mol)
1	C4-C5-C6-C7 -7°; C6-C7-C8-C9 179°	0.00
2	C4-C5-C6-C7 167°; C6-C7-C8-C9 -28°	3.20

Cc1ccc(/C=C\C=C/[SiH3])cc1

conformer	shape	ΔE (kcal/mol)
1	C4-C5-C6-C7 -141°; C6-C7-C8-C9 -175°	0.00
2	C4-C5-C6-C7 -141°; C6-C7-C8-C9 51°	2.33
3	C4-C5-C6-C7 -41°; C6-C7-C8-C9 -51°	2.35

Cc1ccc(/C=C\C=C\[SiH3])cc1

conformer	shape	ΔE (kcal/mol)
1	C4-C5-C6-C7 -142°; C6-C7-C8-C9 -175°	0.00
2	C4-C5-C6-C7 -39°; C6-C7-C8-C9 174°	0.02
3	C4-C5-C6-C7 40°; C6-C7-C8-C9 40°	4.03
4	C4-C5-C6-C7 -45°; C6-C7-C8-C9 -39°	4.05